Conformers (computed, gas phase, atoms numbered as in the SMILES, hydrogens last, machine-learned potential, ±0.4 kJ/mol)

**N#C[C@@](N)(COC(F)(F)F)Oc1ccccc1**

| conformer | shape | relative energy (kJ/mol) |
| --- | --- | --- |
| 1 | C2-C3-N4-H18 176°; C2-C3-C5-O6 -173°; C3-C5-O6-C7 -176°; C5-O6-C7-F8 60°; C2-C3-O11-C12 74° | 0.00 |
| 2 | C2-C3-N4-H18 71°; C2-C3-C5-O6 -63°; C3-C5-O6-C7 -178°; C5-O6-C7-F8 62°; C2-C3-O11-C12 68° | 4.93 |
| 3 | C2-C3-N4-H18 172°; C2-C3-C5-O6 -165°; C3-C5-O6-C7 -87°; C5-O6-C7-F8 -152°; C2-C3-O11-C12 82° | 6.35 |
| 4 | C2-C3-N4-H18 -175°; C2-C3-C5-O6 60°; C3-C5-O6-C7 180°; C5-O6-C7-F8 60°; C2-C3-O11-C12 63° | 6.79 |

**NC(=O)[C@@H](O)C(=O)OCC1CC1**

| conformer | shape | relative energy (kJ/mol) |
| --- | --- | --- |
| 1 | H13-N1-C2-O3 -7°; N1-C2-C4-O5 -179°; C2-C4-O5-H16 0°; C2-C4-C6-O7 64°; C4-C6-O8-C9 179°; hydrogen bond N1-H···O7 2.12 Å; hydrogen bond O5-H···O3 1.94 Å | 0.00 |
| 2 | H13-N1-C2-O3 -172°; N1-C2-C4-O5 -8°; C2-C4-O5-H16 111°; C2-C4-C6-O7 -107°; C4-C6-O8-C9 -172°; hydrogen bond O5-H···O7 2.00 Å | 0.87 |
| 3 | H13-N1-C2-O3 -8°; N1-C2-C4-O5 -14°; C2-C4-O5-H16 118°; C2-C4-C6-O7 -114°; C4-C6-O8-C9 -176°; hydrogen bond O5-H···O7 1.98 Å | 0.95 |
| 4 | H13-N1-C2-O3 -170°; N1-C2-C4-O5 -12°; C2-C4-O5-H16 117°; C2-C4-C6-O7 -114°; C4-C6-O8-C9 -178°; hydrogen bond O5-H···O7 1.98 Å | 2.10 |
| 5 | H13-N1-C2-O3 -171°; N1-C2-C4-O5 -9°; C2-C4-O5-H16 113°; C2-C4-C6-O7 -110°; C4-C6-O8-C9 -176°; hydrogen bond O5-H···O7 2.00 Å | 2.50 |

**CC(=O)CSSCC1CC1**

| conformer | shape | relative energy (kJ/mol) |
| --- | --- | --- |
| 1 | C1-C2-C4-S5 56°; C2-C4-S5-S6 44°; C4-S5-S6-C7 85°; S5-S6-C7-C8 -69°; S6-C7-C8-C9 97° | 0.00 |
| 2 | C1-C2-C4-S5 50°; C2-C4-S5-S6 48°; C4-S5-S6-C7 88°; S5-S6-C7-C8 -58°; S6-C7-C8-C9 -72° | 1.29 |
| 3 | C1-C2-C4-S5 74°; C2-C4-S5-S6 69°; C4-S5-S6-C7 -89°; S5-S6-C7-C8 -172°; S6-C7-C8-C9 -148° | 1.46 |
| 4 | C1-C2-C4-S5 61°; C2-C4-S5-S6 42°; C4-S5-S6-C7 71°; S5-S6-C7-C8 179°; S6-C7-C8-C9 148° | 2.24 |
| 5 | C1-C2-C4-S5 72°; C2-C4-S5-S6 71°; C4-S5-S6-C7 -88°; S5-S6-C7-C8 -60°; S6-C7-C8-C9 -80° | 2.96 |

**C#Cn1ccc(/C=N/OC(F)(F)F)c1**

| conformer | shape | relative energy (kJ/mol) |
| --- | --- | --- |
| 1 | C5-C6-C7-N8 0°; C7-N8-O9-C10 180°; N8-O9-C10-F11 61° | 0.00 |
| 2 | C5-C6-C7-N8 -180°; C7-N8-O9-C10 -180°; N8-O9-C10-F11 -61° | 4.22 |

**O=CC[C@@H](O)c1ccc([N+](=O)[O-])cc1**

| conformer | shape | relative energy (kJ/mol) |
| --- | --- | --- |
| 1 | O1-C2-C3-C4 -6°; C2-C3-C4-O5 61°; C3-C4-O5-H19 -64°; C3-C4-C6-C7 -105°; C8-C9-N10-O11 180°; hydrogen bond O5-H···O1 2.10 Å | 0.00 |
| 2 | O1-C2-C3-C4 14°; C2-C3-C4-O5 -58°; C3-C4-O5-H19 53°; C3-C4-C6-C7 69°; C8-C9-N10-O11 180°; hydrogen bond O5-H···O1 2.01 Å | 7.20 |
| 3 | O1-C2-C3-C4 20°; C2-C3-C4-O5 74°; C3-C4-O5-H19 -162°; C3-C4-C6-C7 -89°; C8-C9-N10-O11 1° | 10.75 |
| 4 | O1-C2-C3-C4 87°; C2-C3-C4-O5 62°; C3-C4-O5-H19 -174°; C3-C4-C6-C7 92°; C8-C9-N10-O11 178° | 12.63 |

**C[Si](C)(C)[C@@H](CO)[C@@H]1CCCCCN[C@@H]1S**

| conformer | shape | relative energy (kJ/mol) |
| --- | --- | --- |
| 1 | C1-Si2-C5-C6 -46°; Si2-C5-C6-O7 -158°; C5-C6-O7-H29 32°; Si2-C5-C8-C9 -61°; N14-C15-S16-H43 178°; hydrogen bond N14-H···O7 2.06 Å | 0.00 |
| 2 | C1-Si2-C5-C6 -166°; Si2-C5-C6-O7 -151°; C5-C6-O7-H29 -54°; Si2-C5-C8-C9 -67°; N14-C15-S16-H43 93°; hydrogen bond O7-H···N14 1.84 Å | 0.25 |
| 3 | C1-Si2-C5-C6 -73°; Si2-C5-C6-O7 -169°; C5-C6-O7-H29 -43°; Si2-C5-C8-C9 -98°; N14-C15-S16-H43 -175°; hydrogen bond O7-H···N14 1.99 Å | 2.19 |
| 4 | C1-Si2-C5-C6 -41°; Si2-C5-C6-O7 -54°; C5-C6-O7-H29 -176°; Si2-C5-C8-C9 -93°; N14-C15-S16-H43 -55° | 10.31 |
| 5 | C1-Si2-C5-C6 -51°; Si2-C5-C6-O7 75°; C5-C6-O7-H29 -175°; Si2-C5-C8-C9 -55°; N14-C15-S16-H43 58°; hydrogen bond N14-H···O7 2.18 Å | 10.49 |